A relaxed molecule: calculated positions (bohr); atoms in the order of the SMILES, hydrogens last

C=C[C@@H](S/C=C/N(C)C)C1CCC1:

atom x y z
C1 -4.925 1.207 -0.578
C2 -3.622 -0.642 -1.690
C3 -0.856 -0.524 -2.213
S4 0.847 -2.841 -0.287
C5 0.141 -1.768 2.764
C6 2.004 -0.915 4.273
N7 1.808 -0.337 6.803
C8 -0.699 -0.314 7.884
C9 3.473 1.634 7.717
C10 -0.253 -1.095 -4.953
C11 2.465 -0.649 -5.924
C12 1.308 0.325 -8.420
C13 -1.191 0.783 -6.984
H14 -6.929 1.041 -0.231
H15 -4.000 2.936 0.006
H16 -4.565 -2.375 -2.248
H17 -0.125 1.342 -1.716
H18 -1.788 -1.957 3.409
H19 3.892 -0.720 3.508
H20 -0.552 0.036 9.904
H21 -1.597 -2.141 7.596
H22 -1.904 1.147 7.037
H23 5.340 1.387 6.895
H24 3.636 1.501 9.765
H25 2.789 3.531 7.235
H26 -0.871 -3.010 -5.418
H27 3.356 0.878 -4.864
H28 3.744 -2.255 -5.995
H29 1.109 -1.199 -9.790
H30 2.201 1.933 -9.334
H31 -1.274 2.692 -6.213
H32 -2.963 0.367 -7.937

Bonds of each atom but hydrogen, with their lengths:
C1: C2 2.521, H14 2.041, H15 2.046
C2: C1 2.521, C3 2.817, H16 2.050
C3: C2 2.817, S4 3.461, C10 2.863, H17 2.065
S4: C3 3.461, C5 3.310
C5: S4 3.310, C6 2.545, H18 2.043
C6: C5 2.545, N7 2.603, H19 2.046
N7: C6 2.603, C8 2.730, C9 2.737
C8: N7 2.730, H20 2.055, H21 2.056, H22 2.075
C9: N7 2.737, H23 2.055, H24 2.059, H25 2.073
C10: C3 2.863, C11 2.920, C13 2.921, H26 2.065
C11: C10 2.920, C12 2.918, H27 2.061, H28 2.054
C12: C11 2.918, C13 2.918, H29 2.059, H30 2.054
C13: C10 2.921, C12 2.918, H31 2.060, H32 2.055

Angles: C1–C2–C3 124°, C2–C3–S4 111°, C2–C3–C10 112°, S4–C3–C10 107°, C3–S4–C5 101°, S4–C5–C6 120°, C5–C6–N7 127°, C6–N7–C8 117°, C6–N7–C9 116°, C8–N7–C9 115°, C3–C10–C11 119°, C3–C10–C13 118°, C11–C10–C13 88°, C10–C11–C12 88°, C11–C12–C13 88°, C10–C13–C12 88°

C3 [C@@H]: H17, S4, C10 clockwise seen from C2
C5=C6 E: S4 and N7 on opposite sides